## Computed bond dissociation enthalpies of COC(=S)Cc1ccc(Cl)cc1 (isolated molecules, 298.15 K, from a machine-learned potential, ±0.02 eV)

| bond | radicals formed | bond dissociation enthalpy (eV) |
| --- | --- | --- |
| C-O | [CH3] + [O]C(=S)Cc1ccc(Cl)cc1 | 2.753 |
| C-C | CO[C]=S + [CH2]c1ccc(Cl)cc1 | 3.350 |
| C-H | COC(=S)[CH]c1ccc(Cl)cc1 + [H] | 3.536 |
| C-C | [CH2]C(=S)OC + Clc1cc[c]cc1 | 4.024 |
| C-O | C[O] + S=[C]Cc1ccc(Cl)cc1 | 4.199 |
| C-Cl | COC(=S)Cc1cc[c]cc1 + [Cl] | 4.210 |
| C-H | [CH2]OC(=S)Cc1ccc(Cl)cc1 + [H] | 4.317 |
| C-H | COC(=S)Cc1[c]cc(Cl)cc1 + [H] | 4.908 |
| C-H | COC(=S)Cc1c[c]c(Cl)cc1 + [H] | 4.962 |